# Computed conformers (gas phase, atoms numbered as in the SMILES, hydrogens last, ±0.4 kJ/mol)

## CP(C)[C@@H]1CCC[C@]2(F)[C@H](P(C)C)SCC[C@]12O

conformer: shape | ΔE (kJ/mol)
1: C1-P2-C4-C5 -56°; C8-C10-P11-C12 174°; C16-C17-O18-H43 176°; P2 on C4 equatorial; F9 on C8 axial; C10 on C8 equatorial; C16 on C17 axial; O18 on C17 equatorial; C7 on C8 axial; F9 on C8 equatorial; P11 on C10 equatorial; O18 on C17 axial; C4 on C17 equatorial | 0.00
2: C1-P2-C4-C5 -59°; C8-C10-P11-C12 -100°; C16-C17-O18-H43 175°; P2 on C4 equatorial; F9 on C8 axial; C10 on C8 equatorial; C16 on C17 axial; O18 on C17 equatorial; C7 on C8 axial; F9 on C8 equatorial; P11 on C10 equatorial; O18 on C17 axial; C4 on C17 equatorial | 0.15
3: C1-P2-C4-C5 28°; C8-C10-P11-C12 -100°; C16-C17-O18-H43 -75°; P2 on C4 equatorial; F9 on C8 axial; C10 on C8 equatorial; C16 on C17 axial; O18 on C17 equatorial; C7 on C8 axial; F9 on C8 equatorial; P11 on C10 equatorial; O18 on C17 axial; C4 on C17 equatorial | 4.61
4: C1-P2-C4-C5 27°; C8-C10-P11-C12 174°; C16-C17-O18-H43 176°; P2 on C4 equatorial; F9 on C8 axial; C10 on C8 equatorial; C16 on C17 axial; O18 on C17 equatorial; C7 on C8 axial; F9 on C8 equatorial; P11 on C10 equatorial; O18 on C17 axial; C4 on C17 equatorial | 4.72

## CP(C)[C@@H]1SCC[C@]2(O)[C@H](P(C)C)CCC[C@@]12F

1: C1-P2-C4-S5 44°; C7-C8-O9-H30 48°; C8-C10-P11-C12 -106° | 0.00
2: C1-P2-C4-S5 -57°; C7-C8-O9-H30 45°; C8-C10-P11-C12 -103° | 4.31
3: C1-P2-C4-S5 -174°; C7-C8-O9-H30 50°; C8-C10-P11-C12 -164° | 6.97
4: C1-P2-C4-S5 -53°; C7-C8-O9-H30 -72°; C8-C10-P11-C12 -96° | 9.85
5: C1-P2-C4-S5 45°; C7-C8-O9-H30 -59°; C8-C10-P11-C12 -80° | 10.76

## CN(CO)C(=O)Cc1ccc([N+](=O)[O-])cc1

1: C1-N2-C3-O4 90°; N2-C3-O4-H22 71°; C1-N2-C5-O6 -160°; N2-C5-C7-C8 -81°; C5-C7-C8-C9 133°; hydrogen bond O4-H···O6 2.28 Å | 0.00
2: C1-N2-C3-O4 -90°; N2-C3-O4-H22 -71°; C1-N2-C5-O6 160°; N2-C5-C7-C8 86°; C5-C7-C8-C9 54°; hydrogen bond O4-H···O6 2.29 Å | 0.10
3: C1-N2-C3-O4 95°; N2-C3-O4-H22 71°; C1-N2-C5-O6 -166°; N2-C5-C7-C8 70°; C5-C7-C8-C9 -139°; hydrogen bond O4-H···O6 2.27 Å | 0.80
4: C1-N2-C3-O4 71°; N2-C3-O4-H22 73°; C1-N2-C5-O6 4°; N2-C5-C7-C8 77°; C5-C7-C8-C9 50° | 2.98
5: C1-N2-C3-O4 -89°; N2-C3-O4-H22 -72°; C1-N2-C5-O6 160°; N2-C5-C7-C8 -171°; C5-C7-C8-C9 -90° | 4.35